Computed proton affinities (isolated molecules, 298.15 K, from a machine-learned potential, ±2 kJ/mol):

**Cc1cccc2cc(N)[nH]c12**

| ion formed | atom | proton affinity (kJ/mol) |
| --- | --- | --- |
| Cc1cccc2cc([NH3+])[nH]c12 | N | 861 |

**Cc1cccc2cc(O)[nH]c12**

| ion formed | atom | proton affinity (kJ/mol) |
| --- | --- | --- |
| Cc1cccc2cc([OH2+])[nH]c12 | O | 717 |

**Cc1cccc2cc(S(C)(=O)=O)[nH]c12**

| ion formed | atom | proton affinity (kJ/mol) |
| --- | --- | --- |
| Cc1cccc2cc(S(C)(=O)=[OH+])[nH]c12 | O | 827 |

**Cc1cccc2cc(S)[nH]c12**

| ion formed | atom | proton affinity (kJ/mol) |
| --- | --- | --- |
| Cc1cccc2cc([SH2+])[nH]c12 | S | 776 |